Calculated conformers of O=C(/C=C/CO)CCl (gas phase, atoms numbered as in the SMILES, hydrogens last, ±0.1 kcal/mol):

| conformer | shape | energy above the lowest (kcal/mol) |
| --- | --- | --- |
| 1 | O1-C2-C3-C4 -1°; C3-C4-C5-O6 3°; C4-C5-O6-H13 67°; O1-C2-C7-Cl8 127° | 0.00 |
| 2 | O1-C2-C3-C4 -3°; C3-C4-C5-O6 -2°; C4-C5-O6-H13 178°; O1-C2-C7-Cl8 127° | 0.26 |
| 3 | O1-C2-C3-C4 176°; C3-C4-C5-O6 -2°; C4-C5-O6-H13 -68°; O1-C2-C7-Cl8 111° | 0.66 |
| 4 | O1-C2-C3-C4 -177°; C3-C4-C5-O6 -1°; C4-C5-O6-H13 179°; O1-C2-C7-Cl8 -111° | 0.95 |
| 5 | O1-C2-C3-C4 2°; C3-C4-C5-O6 128°; C4-C5-O6-H13 -61°; O1-C2-C7-Cl8 -130° | 1.04 |